Enthalpies of isomers of C8H17F3O2Si, computed (gas phase, 298.15 K, ±3 kJ/mol)

{"isomer": "COC(CC(F)(F)F)(OC)[Si](C)(C)C", "relative_enthalpy_kj_per_mol": 24.4}
{"isomer": "COC(C[Si](C)(C)C)(OC)C(F)(F)F", "relative_enthalpy_kj_per_mol": 0.0}